Geometry (calculated, isolated molecules, Å, at the energy minimum)

40
C13H22F2O3
H -1.74 -2.84 2.16
H -1.67 0.87 -0.22
H -3.08 -0.77 0.61
C 0.79 2.36 -0.53
C -0.57 -1.88 -0.18
H 2.91 2.43 -1.03
H 3.20 0.22 -4.78
H -2.98 -1.42 3.59
H 4.03 -0.08 -3.24
F -0.65 -1.02 3.75
O -2.70 -2.93 2.19
H 1.19 0.70 0.80
C 0.67 0.08 -1.19
C -3.21 -1.66 2.55
H 0.72 -1.95 -1.89
C 3.26 0.52 -3.73
O 2.00 0.29 -3.16
H -1.48 -1.53 -0.65
H -0.07 2.73 -1.08
C -0.63 0.05 2.91
H 3.55 1.57 -3.67
C 1.97 2.12 -1.49
H -0.13 0.32 -1.91
C -0.96 0.90 0.61
C 0.45 0.97 0.03
C -2.74 -0.55 1.62
H -4.30 -1.74 2.47
H -1.18 1.81 1.17
H 1.01 3.08 0.26
H 0.41 0.37 2.82
O -0.50 -1.46 1.19
F -1.34 1.04 3.50
C 0.66 -1.42 -0.94
H 1.85 2.68 -2.41
H 2.81 0.12 -1.29
H 1.54 -1.70 -0.35
C 1.96 0.61 -1.79
H -0.62 -2.97 -0.15
H -3.22 0.39 1.91
C -1.23 -0.29 1.55
SMILES: CO[C@H]1CC[C@H]2C[C@](CCO)(C(F)F)OCC[C@@H]21

40
C13H22F2O3
H 2.67 0.89 0.98
H -0.86 -0.04 -1.92
C 2.77 0.54 -1.15
F -3.10 -0.92 -1.93
C 1.47 1.25 -1.59
C 0.99 -0.24 0.29
H 1.14 0.87 -2.56
H -1.32 1.37 1.51
C -3.32 -0.13 -0.85
H 5.07 -0.50 -0.10
H -3.47 1.66 2.69
F -3.88 1.02 -1.32
C -0.82 -1.98 -0.19
C 4.60 -0.76 0.85
C -2.26 1.20 0.99
H 4.74 0.06 1.56
H -4.27 0.61 1.54
H 0.62 -0.25 1.32
C -3.31 0.81 2.02
H -1.29 -2.20 -1.15
O -1.61 -1.03 0.53
H -2.46 -0.90 2.27
H -4.03 -0.63 -0.21
H -0.89 -2.88 0.42
C -0.96 0.68 -1.11
C 0.41 0.94 -0.50
H 5.07 -1.66 1.25
O 3.23 -1.06 0.69
O -2.92 -0.27 2.84
C -2.01 0.18 -0.12
H 1.29 -2.35 0.06
H 3.64 1.19 -1.21
H -2.56 2.14 0.52
H 0.89 -1.53 -1.43
H 2.97 -0.33 -1.77
H -1.34 1.60 -1.57
H 0.35 1.80 0.17
C 2.48 0.06 0.28
C 0.65 -1.58 -0.37
H 1.61 2.32 -1.70
SMILES: CO[C@H]1CC[C@H]2C[C@@](CCO)(C(F)F)OCC[C@H]21

40
C13H22F2O3
C -0.56 -0.70 0.23
C -0.85 0.35 1.30
H 0.02 -3.92 0.34
C -0.32 -3.08 -0.26
H -2.81 2.27 0.67
H -2.20 1.35 -0.69
H -1.87 0.23 1.68
H 3.25 -4.46 -1.38
H 2.18 -3.68 -2.57
H -1.47 4.27 -0.25
H -2.84 3.73 -1.20
H 1.48 0.29 -1.57
H 2.82 -0.21 -0.54
F 0.47 2.47 2.75
C -0.73 1.80 0.81
H 1.32 -1.28 1.04
H -0.23 2.88 -1.70
C -1.97 2.17 -0.02
O -1.06 3.26 -2.01
C 1.77 0.10 -0.53
H -1.00 -2.26 1.64
H -0.54 3.79 1.68
H -0.19 0.19 2.15
H -0.91 -3.48 -1.09
H 0.77 -2.03 -1.83
C 0.90 -2.29 -0.77
C 2.27 -4.03 -1.53
C -1.85 3.44 -0.85
O 2.13 -2.96 -0.63
O 0.40 2.05 -0.03
C -1.14 -2.07 0.57
H 1.78 1.24 1.31
C 0.92 -1.01 0.05
C -0.62 2.76 1.99
H -2.21 -2.13 0.38
H 1.51 -4.80 -1.36
H -0.96 -0.37 -0.73
H 2.40 2.11 -0.09
C 1.65 1.40 0.24
F -1.71 2.63 2.80
SMILES: CO[C@H]1CC[C@H]2C[C@@](CCO)(C(F)F)OCC[C@@H]21